Conformers of NS(=O)(=O)[C@H]1[C@H]2NC[C@H](F)[C@]23CCCCS[C@H]13 (calculated, isolated molecules, atoms numbered as in the SMILES, hydrogens last, ±0.4 kJ/mol):

conformer	shape	energy above the lowest (kJ/mol)
1	H18-N1-S2-O3 -1°; N1-S2-C5-C6 171°	0.0
2	H18-N1-S2-O3 31°; N1-S2-C5-C6 45°	6.3
3	H18-N1-S2-O3 -171°; N1-S2-C5-C6 39°; hydrogen bond N1-H···N7 2.23 Å	6.7
4	H18-N1-S2-O3 -138°; N1-S2-C5-C6 61°	9.1
5	H18-N1-S2-O3 -118°; N1-S2-C5-C6 -81°	10.6